## Geometry, calculated (gas phase, Å, at the energy minimum)

16
C5H9NS
C -2.90 -1.86 -0.77
C 0.84 1.01 -0.37
C 1.96 1.74 -0.20
S -2.04 -0.28 -0.66
H 2.60 1.08 1.62
H 1.16 -0.46 1.20
H -0.93 -1.59 1.04
C -0.73 -0.75 0.39
H -3.80 -1.69 -1.35
H -3.17 -2.22 0.22
H 3.48 2.35 1.00
H 2.21 2.52 -0.90
N 2.92 1.55 0.79
H 0.21 1.27 -1.21
C 0.45 -0.10 0.46
H -2.28 -2.60 -1.28
SMILES: CS/C=C\C=C/N

16
C5H9NS
N -2.77 -1.98 1.22
H -2.83 -1.10 -0.67
C -1.06 -0.52 0.31
H -2.37 -1.86 2.13
H 3.97 1.52 0.56
H 3.51 0.33 -0.68
C 3.24 1.28 -0.21
H 3.23 2.07 -0.95
H -1.10 0.23 -1.72
H -0.47 -0.58 1.22
C 0.62 0.93 -0.81
S 1.64 1.16 0.60
C -2.24 -1.16 0.24
C -0.52 0.23 -0.81
H 0.94 1.47 -1.69
H -3.78 -2.00 1.26
SMILES: CS/C=C\C=C\N

18
C6H9NO2
H 1.15 2.57 -1.30
O 0.03 -0.88 2.21
H -0.74 1.77 -2.47
N 0.90 1.51 0.47
C -1.30 -0.72 -0.31
C -1.55 0.44 -0.93
H 0.20 1.08 1.05
O 1.52 -2.33 1.40
H -2.58 0.72 -1.06
C -0.55 1.37 -1.48
H 0.81 -0.79 -0.69
C 0.49 -1.47 1.27
H 1.42 2.22 0.96
H -2.14 -1.28 0.08
C 0.04 -1.36 -0.16
H 1.77 -2.32 2.33
H 0.04 -2.37 -0.58
C 0.50 1.86 -0.81
SMILES: N/C=C\C=C/CC(=O)O

18
C6H9NO2
H 0.19 0.14 1.81
H -0.36 0.50 3.35
C -1.77 0.71 1.91
C 0.67 -0.68 -1.63
O 2.42 -0.41 0.02
C 2.09 -0.61 -1.12
N -0.61 0.16 2.43
C -2.07 0.87 0.61
C -0.31 -0.46 -0.53
H -0.28 -1.18 0.29
H 0.56 -1.66 -2.09
H 3.86 -0.73 -1.70
C -1.18 0.55 -0.50
H -2.49 1.01 2.66
O 2.99 -0.79 -2.11
H 0.56 0.05 -2.42
H -3.03 1.32 0.38
H -1.23 1.21 -1.36
SMILES: N/C=C\C=C\CC(=O)O